Bonds broken and formed (computed, gas phase, 298.15 K, bond dissociation enthalpies in kcal/mol, machine-learned potential, ±0.5 kcal/mol)

COCC(=O)NCC(C)C + Cl → COCCl + CC(C)CNC=O: ΔH 10.9 kcal/mol
  broken: C-C in COCC(=O)NCC(C)C 85.4, Cl-H in Cl 103.0
  formed: C-Cl in COCCl 83.4, C-H in CC(C)CNC=O 94.1

Oc1cnc(Cc2ccccc2)nc1 + OO → Oc1cnc(O)nc1 + OCc1ccccc1: ΔH -57.7 kcal/mol
  broken: C-C in Oc1cnc(Cc2ccccc2)nc1 90.7, O-O in OO 50.1
  formed: C-O in Oc1cnc(O)nc1 117.2, C-O in OCc1ccccc1 81.3

ON=Cc1ccc(Cl)cc1 + BrBr → ON=CBr + Clc1ccc(Br)cc1: ΔH 1.4 kcal/mol
  broken: C-C in ON=Cc1ccc(Cl)cc1 112.7, Br-Br in BrBr 46.0
  formed: C-Br in ON=CBr 75.2, C-Br in Clc1ccc(Br)cc1 82.1